## Calculated electron affinities of radicals (isolated molecules, 298.15 K, from a machine-learned potential, ±1.8 kJ/mol)

| radical | anion | electron affinity (kJ/mol) |
| --- | --- | --- |
| C=C(C)[CH]C#N | C=C(C)[CH-]C#N | 161.0 |
| C=C(C)[CH]C(C)=O | C=C(C)[CH-]C(C)=O | 178.0 |
| [CH2]C(=O)CC(=C)C | C=C(C)CC([CH2-])=O | 187.5 |
| C=C(C)C([NH])=O | C=C(C)C([NH-])=O | 276.9 |